# Bond strengths, calculated (isolated molecules, 298.15 K, ±0.02 eV)

## C=CCNC(=O)C(N)F

bond: radicals formed | bond dissociation enthalpy (eV)
C-H: [CH]=CCNC(=O)C(N)F + hydrogen atom ([H]) | 4.843
C-H: C=[C]CNC(=O)C(N)F + hydrogen atom ([H]) | 4.747
N-H: C=CC[N]C(=O)C(N)F + hydrogen atom ([H]) | 4.743
C-F: C=CCNC(=O)[CH]N + fluorine atom ([F]) | 4.541
N-H: C=CCNC(=O)C([NH])F + hydrogen atom ([H]) | 4.407
C-N: C=CC[NH] + NC(F)[C]=O | 4.298
C-C: vinyl radical ([CH]=C) + [CH2]NC(=O)C(N)F | 4.059
C-H: C=CCNC(=O)[C](N)F + hydrogen atom ([H]) | 3.834
C-N: C=CCNC(=O)[CH]F + amino radical ([NH2]) | 3.833
C-C: C=CCN[C]=O + N[CH]F | 3.719
C-N: allyl radical ([CH2]C=C) + [NH]C(=O)C(N)F | 3.586
C-H: C=C[CH]NC(=O)C(N)F + hydrogen atom ([H]) | 3.449

## C=CCNC(=O)C(N)N

C-H: [CH]=CCNC(=O)C(N)N + hydrogen atom ([H]) | 4.817
N-H: C=CC[N]C(=O)C(N)N + hydrogen atom ([H]) | 4.805
C-H: C=[C]CNC(=O)C(N)N + hydrogen atom ([H]) | 4.745
N-H: C=CCNC(=O)C([NH])N + hydrogen atom ([H]) | 4.361
C-N: C=CC[NH] + NC(N)[C]=O | 4.342
C-C: vinyl radical ([CH]=C) + [CH2]NC(=O)C(N)N | 4.037
C-N: allyl radical ([CH2]C=C) + [NH]C(=O)C(N)N | 3.663
C-C: C=CCN[C]=O + N[CH]N | 3.617
C-H: C=CCNC(=O)[C](N)N + hydrogen atom ([H]) | 3.551
C-H: C=C[CH]NC(=O)C(N)N + hydrogen atom ([H]) | 3.477
C-N: C=CCNC(=O)[CH]N + amino radical ([NH2]) | 3.405

## C=CCNC(=O)C(N)N(C)C

C-H: [CH]=CCNC(=O)C(N)N(C)C + hydrogen atom ([H]) | 4.825
N-H: C=CC[N]C(=O)C(N)N(C)C + hydrogen atom ([H]) | 4.772
C-H: C=[C]CNC(=O)C(N)N(C)C + hydrogen atom ([H]) | 4.727
N-H: C=CCNC(=O)C([NH])N(C)C + hydrogen atom ([H]) | 4.358
C-N: C=CC[NH] + CN(C)C(N)[C]=O | 4.356
C-H: [CH2]N(C)C(N)C(=O)NCC=C + hydrogen atom ([H]) | 4.126
C-C: vinyl radical ([CH]=C) + [CH2]NC(=O)C(N)N(C)C | 4.035
C-N: allyl radical ([CH2]C=C) + CN(C)C(N)C([NH])=O | 3.637
C-H: C=CCNC(=O)[C](N)N(C)C + hydrogen atom ([H]) | 3.617
C-C: C=CCN[C]=O + CN(C)[CH]N | 3.605
C-N: C=CCNC(=O)C(N)[N]C + methyl radical ([CH3]) | 3.466
C-N: C=CCNC(=O)[CH]N(C)C + amino radical ([NH2]) | 3.451
C-H: C=C[CH]NC(=O)C(N)N(C)C + hydrogen atom ([H]) | 3.410
C-N: C=CCNC(=O)[CH]N + C[N]C | 3.086

## C=CCNC(=O)C(N)O

C-H: [CH]=CCNC(=O)C(N)O + hydrogen atom ([H]) | 4.844
N-H: C=CC[N]C(=O)C(N)O + hydrogen atom ([H]) | 4.834
C-H: C=[C]CNC(=O)C(N)O + hydrogen atom ([H]) | 4.750
O-H: C=CCNC(=O)C(N)[O] + hydrogen atom ([H]) | 4.672
C-N: C=CC[NH] + NC(O)[C]=O | 4.494
N-H: C=CCNC(=O)C([NH])O + hydrogen atom ([H]) | 4.433
C-C: vinyl radical ([CH]=C) + [CH2]NC(=O)C(N)O | 4.057
C-O: C=CCNC(=O)[CH]N + hydroxyl radical ([OH]) | 3.922
C-C: C=CCN[C]=O + N[CH]O | 3.801
C-N: allyl radical ([CH2]C=C) + [NH]C(=O)C(N)O | 3.693
C-H: C=CCNC(=O)[C](N)O + hydrogen atom ([H]) | 3.677
C-N: C=CCNC(=O)[CH]O + amino radical ([NH2]) | 3.479
C-H: C=C[CH]NC(=O)C(N)O + hydrogen atom ([H]) | 3.463

## C=CCNC(=O)C(N)OC(C)=O

C-H: [CH]=CCNC(=O)C(N)OC(C)=O + hydrogen atom ([H]) | 4.841
N-H: C=CC[N]C(=O)C(N)OC(C)=O + hydrogen atom ([H]) | 4.805
C-H: C=[C]CNC(=O)C(N)OC(C)=O + hydrogen atom ([H]) | 4.763
N-H: C=CCNC(=O)C([NH])OC(C)=O + hydrogen atom ([H]) | 4.512
C-N: C=CC[NH] + CC(=O)OC(N)[C]=O | 4.405
C-H: [CH2]C(=O)OC(N)C(=O)NCC=C + hydrogen atom ([H]) | 4.303
C-O: C=CCNC(=O)C(N)[O] + acetyl radical (C[C]=O) | 4.262
C-C: C=CCNC(=O)C(N)O[C]=O + methyl radical ([CH3]) | 4.143
C-C: vinyl radical ([CH]=C) + [CH2]NC(=O)C(N)OC(C)=O | 4.046
C-H: C=CCNC(=O)[C](N)OC(C)=O + hydrogen atom ([H]) | 3.795
C-N: C=CCNC(=O)[CH]OC(C)=O + amino radical ([NH2]) | 3.745
C-C: C=CCN[C]=O + CC(=O)O[CH]N | 3.716
C-N: allyl radical ([CH2]C=C) + CC(=O)OC(N)C([NH])=O | 3.679
C-O: C=CCNC(=O)[CH]N + CC([O])=O | 3.510
C-H: C=C[CH]NC(=O)C(N)OC(C)=O + hydrogen atom ([H]) | 3.447

## C=CCNC(=O)C(N)S(C)(=O)=O

N-H: C=CC[N]C(=O)C(N)S(C)(=O)=O + hydrogen atom ([H]) | 4.886
C-H: [CH]=CCNC(=O)C(N)S(C)(=O)=O + hydrogen atom ([H]) | 4.851
C-H: C=[C]CNC(=O)C(N)S(C)(=O)=O + hydrogen atom ([H]) | 4.779
C-H: [CH2]S(=O)(=O)C(N)C(=O)NCC=C + hydrogen atom ([H]) | 4.534
C-N: C=CC[NH] + CS(=O)(=O)C(N)[C]=O | 4.492
N-H: C=CCNC(=O)C([NH])S(C)(=O)=O + hydrogen atom ([H]) | 4.426
C-C: vinyl radical ([CH]=C) + [CH2]NC(=O)C(N)S(C)(=O)=O | 4.085
C-N: C=CCNC(=O)[CH]S(C)(=O)=O + amino radical ([NH2]) | 3.853
C-N: allyl radical ([CH2]C=C) + CS(=O)(=O)C(N)C([NH])=O | 3.684
C-H: C=CCNC(=O)[C](N)S(C)(=O)=O + hydrogen atom ([H]) | 3.538
C-H: C=C[CH]NC(=O)C(N)S(C)(=O)=O + hydrogen atom ([H]) | 3.480
C-C: C=CCN[C]=O + CS(=O)(=O)[CH]N | 3.471
C-S: C=CCNC(=O)C(N)[S](=O)=O + methyl radical ([CH3]) | 3.117
C-S: C=CCNC(=O)[CH]N + C[S](=O)=O | 2.654